# Computed geometry of NC(=O)[C@]12CCCCCS[C@H]1CC2, C10H17NOS (gas phase, Å, at the energy minimum)

Rotational constants (GHz): 0.942, 0.691, 0.535

30
NC(=O)[C@]12CCCCCS[C@H]1CC2 C10H17NOS
C -0.205 0.715 2.273
H 0.062 -1.981 -2.228
C -1.231 -0.361 -0.661
H 0.155 -1.024 3.507
C -1.628 0.389 1.799
C 0.622 -0.501 2.671
H 1.989 0.041 0.393
H -0.621 1.125 -3.027
H 2.909 -1.201 -1.458
H 1.619 -0.192 2.985
H 0.330 1.281 1.508
C 0.256 -0.180 -0.974
H 0.110 2.667 -2.743
H -2.967 0.554 0.148
H -1.371 -1.382 -0.299
H -0.248 1.365 3.149
S 0.798 -1.763 1.385
N -0.077 1.729 -2.443
C 0.554 1.271 -1.329
C -1.889 0.620 0.311
H -1.761 -0.299 -1.617
H 2.030 -2.645 -0.934
H -2.335 1.010 2.352
H -1.607 1.645 0.052
H -1.871 -0.648 2.045
C 1.337 -0.741 0.013
H 1.048 -0.734 -3.015
O 1.279 1.992 -0.667
C 0.774 -1.173 -2.057
C 1.941 -1.580 -1.137